## Geometry, computed (gas phase, Å, at the energy minimum)

26
C9H14O2Si
O 0.65 1.13 1.10
C 0.29 -2.98 0.22
H -0.33 -0.15 2.42
H -2.88 -2.82 -0.98
C -1.91 -2.49 -0.63
H -1.01 1.49 2.30
H 2.77 2.92 -0.05
H 0.55 1.23 3.11
Si 1.67 2.88 -1.02
C 0.56 -1.62 0.27
H 1.52 -1.27 0.63
H 1.77 0.44 -1.21
H -0.99 2.45 -0.27
H -2.37 -0.40 -0.88
H 2.17 3.33 -2.33
C -0.39 -0.68 -0.13
C -0.96 -3.42 -0.24
H 1.03 -3.69 0.53
O -1.23 1.52 -0.21
H 0.61 3.83 -0.60
C -0.03 0.79 -0.09
C -0.09 0.91 2.29
C -1.63 -1.13 -0.58
C 0.95 1.15 -1.21
H -1.17 -4.47 -0.28
H 0.43 1.05 -2.16

Structure: CO[C@@](O)(C[SiH3])c1ccccc1